Geometry and vibrations, calculated (isolated molecules, Å, at the energy minimum)

**CN(C)[C@H]1CCCC[C@@]2(C(N)=O)CC[C@H]2C1, C13H24N2O**

40
C13H24N2O
H 1.483 3.754 -0.828
H 0.666 -1.497 -2.614
H -2.327 -3.213 1.562
H 1.603 -0.851 -1.298
H -0.938 -2.533 -1.049
C 0.070 -2.261 -0.723
C -0.967 -1.038 1.346
C -0.973 -1.028 2.908
C 1.362 2.070 -2.962
H 1.082 1.183 -3.522
H 0.936 1.922 1.094
C -2.367 -1.288 0.814
N -2.821 -2.564 0.979
H 0.848 0.183 3.053
H -1.981 -0.937 3.312
C 0.623 1.014 0.575
H 2.287 2.453 -3.388
C 0.343 1.338 -0.890
H -0.558 0.420 -2.611
H 2.547 2.659 0.080
O -3.063 -0.432 0.300
H -0.585 1.094 3.553
H 0.578 2.833 -3.100
H 3.041 3.239 -1.501
H -3.794 -2.732 0.797
C 0.055 -2.035 0.790
H 1.049 -1.735 1.134
C -0.221 0.313 2.889
N 1.585 1.752 -1.560
C -0.539 0.468 1.385
H -0.384 2.170 -0.924
C 0.586 -1.117 -1.594
C 2.186 2.909 -0.913
H 0.695 -3.139 -0.909
H -1.249 -0.052 -1.102
H -1.431 1.077 1.229
H 1.476 0.331 0.628
H -0.135 -3.002 1.267
H -0.472 -1.870 3.385
C -0.296 0.141 -1.592

Frequencies (harmonic, cm-1): 42, 47, 62, 107, 133, 154, 163, 200, 223, 237, 250, 260, 264, 290, 294, 331, 360, 366, 401, 446, 461, 492, 503, 515, 541, 554, 609, 655, 697, 764, 790, 795, 814, 848, 858, 886, 910, 946, 970, 976, 1001, 1016, 1029, 1053, 1066, 1083, 1094, 1103, 1111, 1119, 1122, 1148, 1155, 1158, 1191, 1210, 1223, 1240, 1255, 1263, 1270, 1283, 1285, 1294, 1297, 1303, 1328, 1362, 1367, 1380, 1384, 1396, 1399, 1407, 1418, 1440, 1472, 1481, 1484, 1494, 1496, 1499, 1502, 1504, 1510, 1516, 1521, 1541, 1625, 1752, 2894, 2929, 2938, 3007, 3022, 3030, 3036, 3049, 3050, 3057, 3062, 3068, 3072, 3080, 3084, 3089, 3093, 3105, 3116, 3123, 3137, 3140, 3600, 3736
Zero-point energy: 9.880 eV
Entropy at 298.15 K (vibrations below 60 cm^-1 counted as 60): 530.0 J/(mol K)
Rotational constants (GHz): 0.895, 0.368, 0.323

**CN(C)[C@H]1CCCC[C@@]2(C(N)=O)CC[C@@H]2C1, C13H24N2O**

40
C13H24N2O
N -1.923 -2.212 0.768
H 1.495 -1.735 -2.384
N 2.431 -0.866 -0.661
H 4.231 -0.589 -1.661
H 2.901 0.340 -2.365
C -0.885 1.115 -0.645
H -3.458 1.594 -0.009
C 1.281 -0.154 -0.084
C -3.009 0.780 -0.577
C -1.799 0.179 0.213
C 0.489 0.662 -1.114
H -2.594 -0.105 2.198
H -3.785 0.081 -0.885
C -2.034 1.286 -1.660
H -2.203 2.286 -2.054
C 3.334 -0.019 -1.420
H 1.068 1.542 -1.409
H 2.370 -0.061 1.716
H 0.630 -0.953 0.277
H -2.061 1.506 1.839
C 1.746 0.628 1.143
H -1.944 0.572 -2.474
H 2.917 -2.573 -1.743
O -1.456 -1.621 -1.345
H -0.129 -0.807 2.340
H -0.800 2.043 -0.079
C 0.666 1.193 2.073
H 2.396 1.451 0.834
H -0.683 0.349 3.522
C -0.468 0.225 2.459
H 0.358 0.045 -2.004
H 1.177 1.507 2.984
H 0.235 2.103 1.656
H -2.129 -1.972 1.716
C 2.028 -2.008 -1.462
H -1.926 -3.176 0.488
H 1.375 -2.655 -0.879
H 3.636 0.844 -0.829
C -1.690 -1.281 -0.196
C -1.788 0.454 1.711

Frequencies (harmonic, cm-1): 52, 70, 79, 89, 112, 162, 171, 188, 222, 228, 239, 256, 264, 268, 294, 323, 355, 370, 408, 423, 453, 469, 480, 505, 526, 583, 593, 639, 689, 759, 772, 802, 821, 858, 864, 876, 899, 956, 958, 992, 999, 1007, 1042, 1051, 1065, 1074, 1082, 1093, 1119, 1127, 1137, 1156, 1164, 1181, 1191, 1202, 1217, 1228, 1251, 1263, 1268, 1280, 1289, 1303, 1310, 1319, 1339, 1362, 1367, 1380, 1388, 1390, 1403, 1407, 1424, 1445, 1473, 1478, 1482, 1486, 1493, 1496, 1501, 1503, 1507, 1511, 1515, 1524, 1621, 1735, 2955, 2965, 3004, 3025, 3026, 3029, 3042, 3046, 3053, 3057, 3059, 3068, 3070, 3073, 3075, 3076, 3089, 3097, 3118, 3119, 3123, 3146, 3615, 3761
Zero-point energy: 9.882 eV
Entropy at 298.15 K (vibrations below 60 cm^-1 counted as 60): 531.1 J/(mol K)
Rotational constants (GHz): 0.718, 0.454, 0.402

**CCO[C@H](C)C(=O)N1[C@H](C=O)[C@H]([N+](=O)[O-])C[C@@H](C)[C@H]1NOC(C)=O, C14H23N3O7**

47
C14H23N3O7
H -0.643 -2.065 2.085
C 1.386 1.880 -1.054
H -2.607 -1.715 2.878
O -4.140 -1.019 -1.990
H 0.937 -1.503 -2.943
N -3.146 -0.315 -2.038
C 3.117 -1.833 1.877
C 2.297 -0.104 -2.045
O -1.621 2.989 0.111
H 3.648 -2.243 2.729
H 3.339 -2.397 0.975
H 3.318 0.260 -2.185
C -2.195 0.030 1.646
C -2.235 -0.362 -0.840
C 1.651 -1.835 2.156
C -3.041 -0.443 0.450
H 2.228 -0.559 -1.052
C -1.955 2.153 -0.691
H -0.741 0.821 -1.805
H -3.936 0.177 0.368
N -0.466 -1.615 1.187
C 0.958 1.143 0.225
H -3.692 -0.363 3.145
C -1.251 0.807 -0.842
C -2.656 -0.627 2.941
N -0.283 0.560 0.211
H 1.964 -0.643 -4.096
H -0.120 0.207 2.228
H 3.481 1.892 -0.514
O -2.825 0.385 -2.987
H 2.642 -1.938 -3.100
O 1.711 1.038 1.178
H 2.609 3.356 -0.099
H -2.779 2.335 -1.398
H -3.376 -1.467 0.596
C 2.713 2.580 -0.855
O 1.121 -1.859 3.236
H -2.048 -0.303 3.785
H -2.311 1.109 1.756
O 0.943 -1.799 0.992
H 3.412 -0.796 1.722
H -1.663 -1.279 -0.973
O 1.378 0.980 -2.154
H 3.017 3.036 -1.795
C 1.937 -1.108 -3.112
H 0.629 2.625 -1.301
C -0.705 -0.174 1.392

Frequencies (harmonic, cm-1): 24, 29, 33, 45, 53, 69, 76, 90, 95, 104, 112, 115, 122, 134, 154, 181, 187, 203, 209, 218, 231, 247, 256, 269, 286, 329, 335, 340, 362, 372, 388, 425, 444, 471, 491, 533, 548, 583, 588, 603, 625, 682, 697, 717, 754, 784, 797, 827, 838, 868, 877, 901, 921, 941, 946, 964, 978, 998, 1010, 1020, 1027, 1046, 1058, 1071, 1076, 1101, 1127, 1132, 1142, 1165, 1176, 1191, 1194, 1201, 1236, 1253, 1277, 1293, 1301, 1318, 1328, 1336, 1356, 1367, 1378, 1382, 1393, 1400, 1402, 1405, 1408, 1411, 1415, 1420, 1422, 1440, 1447, 1484, 1486, 1491, 1492, 1497, 1500, 1501, 1504, 1507, 1528, 1534, 1604, 1725, 1778, 1809, 2975, 3017, 3038, 3047, 3057, 3060, 3061, 3063, 3068, 3080, 3088, 3096, 3102, 3112, 3122, 3125, 3127, 3134, 3140, 3145, 3150, 3179, 3439
Zero-point energy: 10.505 eV
Entropy at 298.15 K (vibrations below 60 cm^-1 counted as 60): 715.1 J/(mol K)
Rotational constants (GHz): 0.284, 0.226, 0.175